**Conformers (calculated, gas phase, atoms numbered as in the SMILES, hydrogens last, ±0.1 kcal/mol)**

N#Cc1ccc(C/C(CCl)=N/O)cc1

conformer: shape, relative energy (kcal/mol)
- 1: C5-C6-C7-C8 -71°; C6-C7-C8-C9 -61°; C7-C8-C9-Cl10 -55°; C8-N11-O12-H21 -178°, 0.00
- 2: C5-C6-C7-C8 -67°; C6-C7-C8-C9 -61°; C7-C8-C9-Cl10 98°; C8-N11-O12-H21 -180°, 1.51

N#Cc1ccc(C/C(CN)=N/O)cc1

- 1: C5-C6-C7-C8 -55°; C6-C7-C8-C9 -70°; C7-C8-C9-N10 -6°; C8-C9-N10-H21 -164°; C8-N11-O12-H23 -179°, 0.00
- 2: C5-C6-C7-C8 110°; C6-C7-C8-C9 -63°; C7-C8-C9-N10 106°; C8-C9-N10-H21 -59°; C8-N11-O12-H23 -177°, 0.14
- 3: C5-C6-C7-C8 -71°; C6-C7-C8-C9 -64°; C7-C8-C9-N10 -41°; C8-C9-N10-H21 168°; C8-N11-O12-H23 -178°, 0.34
- 4: C5-C6-C7-C8 -66°; C6-C7-C8-C9 -67°; C7-C8-C9-N10 -96°; C8-C9-N10-H21 -69°; C8-N11-O12-H23 179°, 0.56

N#Cc1ccc(C/C(CO)=N\O)cc1

- 1: C5-C6-C7-C8 -72°; C6-C7-C8-C9 -81°; C7-C8-C9-O10 -61°; C8-C9-O10-H21 -70°; C8-N11-O12-H22 178°, 0.00
- 2: C5-C6-C7-C8 -116°; C6-C7-C8-C9 82°; C7-C8-C9-O10 -176°; C8-C9-O10-H21 -3°; C8-N11-O12-H22 -176°; hydrogen bond O10-H···N11 2.05 Å, 0.08
- 3: C5-C6-C7-C8 110°; C6-C7-C8-C9 -82°; C7-C8-C9-O10 175°; C8-C9-O10-H21 4°; C8-N11-O12-H22 176°; hydrogen bond O10-H···N11 2.05 Å, 0.08
- 4: C5-C6-C7-C8 99°; C6-C7-C8-C9 -19°; C7-C8-C9-O10 -177°; C8-C9-O10-H21 -1°; C8-N11-O12-H22 -179°; hydrogen bond O10-H···N11 2.03 Å, 0.95

N#Cc1ccc(C/C(N)=N/O)cc1

- 1: C5-C6-C7-C8 -116°; C6-C7-C8-N9 65°; C7-C8-N9-H18 -166°; C8-N10-O11-H20 -179°, 0.00
- 2: C5-C6-C7-C8 -126°; C6-C7-C8-N9 65°; C7-C8-N9-H18 -166°; C8-N10-O11-H20 -180°, 0.01
- 3: C5-C6-C7-C8 -51°; C6-C7-C8-N9 -62°; C7-C8-N9-H18 -168°; C8-N10-O11-H20 -177°, 0.62